# Geometry, computed (gas phase, Å, at the energy minimum)

## CCO[C@H]1OC[C@H]([C@H](CO)OC(F)(F)F)CC[C@@H]1C, C12H21F3O4

Rotational constants (GHz): 0.533, 0.234, 0.187

40
CCO[C@H]1OC[C@H]([C@H](CO)OC(F)(F)F)CC[C@@H]1C
H -3.4113 -1.4332 0.7263
C -0.6950 -1.1170 0.6247
H -0.4934 -1.9320 1.3287
C 0.9833 1.6431 -0.1511
C 0.6574 -0.7183 0.0567
H 0.3878 0.7429 2.3959
H 5.4165 1.0046 -0.1480
H -2.1497 0.4803 0.7226
O -0.9833 -2.8095 -1.0867
H 4.7021 2.2176 0.9236
O -3.8535 -2.6211 -0.8242
F -0.1144 -1.6617 -2.7905
H -3.4406 -3.2887 -1.3763
C 3.2924 1.2147 -0.3476
C -0.4869 1.1549 1.8892
C -1.3940 0.0364 1.3735
H -1.0459 1.7055 2.6487
H -2.0185 3.0740 0.7512
F -1.9433 -2.7360 -3.0969
O 0.5905 0.4335 -0.7749
H 1.0870 2.3369 -0.9930
C -1.6323 -1.6738 -0.4423
C -1.2193 2.7771 0.0719
H -0.9049 3.6600 -0.4837
H 1.3589 -0.5463 0.8720
H -1.6274 2.0669 -0.6465
C -2.9210 -2.2127 0.1491
H -2.6645 -3.0328 0.8284
H 0.4654 2.9859 1.3716
H -1.9422 -0.3808 2.2189
H 3.1381 0.2346 -0.8046
H 4.4988 0.4991 1.2750
C -0.7910 -2.7446 -2.4073
H -1.8446 -0.9137 -1.1959
F -0.1077 -3.8171 -2.7772
H 3.3325 1.9541 -1.1543
C 4.5554 1.2366 0.4766
O 2.2051 1.5257 0.5153
C -0.0423 2.1800 0.8371
H 1.0557 -1.5249 -0.5558

## CCO[C@H]1OC[C@H]([C@@H](CO)OC(F)(F)F)CC[C@H]1C, C12H21F3O4

Rotational constants (GHz): 0.749, 0.173, 0.162

40
CCO[C@H]1OC[C@H]([C@@H](CO)OC(F)(F)F)CC[C@H]1C
H 1.2644 2.4213 1.6136
H -0.9917 4.3827 2.2907
F 3.2310 -4.8022 0.4742
C -2.9647 1.9801 -0.1818
C 2.7939 -4.0283 -0.5078
H -0.0604 -2.4031 0.8797
H -2.7054 3.0015 -0.4635
C 0.6500 -0.4410 0.7330
H 0.8385 0.1255 -1.8916
H -3.2144 1.9789 0.8774
H 2.4870 -2.0351 -2.4780
H -3.1811 -0.6002 -0.3154
H -1.0921 -1.2210 -1.6797
H -2.1456 -0.4625 1.0835
H -1.7839 -2.4327 -0.6307
H 0.1064 -0.2402 1.6533
C -0.5245 1.5760 0.1198
O 1.9841 -3.1048 0.0146
C 0.2934 2.6785 2.0412
C -0.0282 4.1448 1.8445
H -0.2507 2.4894 -0.4174
H 0.5539 -3.1037 -1.4852
F 2.1886 -4.8035 -1.4149
O 1.1075 -0.5644 -2.5121
F 3.8698 -3.5046 -1.1124
C -2.1520 -0.4042 -0.0081
H 1.6977 -0.5917 0.9929
O 0.6039 0.7283 -0.0932
H 0.7360 4.7620 2.3159
C 1.0900 -2.3769 -0.8741
H 0.3156 2.4308 3.1007
C -1.2583 -1.4761 -0.6327
H -0.0635 4.4060 0.7878
H -3.8477 1.6875 -0.7483
H -1.6535 0.9809 -1.5451
C 0.0936 -1.6913 0.0640
H 2.6273 -0.9017 -1.1383
C 1.9154 -1.4453 -1.7656
C -1.8157 1.0187 -0.4629
O -0.7144 1.8415 1.4718

## CCO[C@H]1OC[C@H](C)[C@@H](N(N)C#N)[C@H]1[N+](=O)[O-], C9H16N4O4

Rotational constants (GHz): 0.799, 0.351, 0.293

33
CCO[C@H]1OC[C@H](C)[C@@H](N(N)C#N)[C@H]1[N+](=O)[O-]
H -1.1362 1.7902 0.7766
C -1.3240 2.9074 -1.0584
H -1.7912 -3.2031 0.2647
N 0.8802 3.6589 1.9828
H -1.1181 2.7853 -2.1233
N 1.4229 2.3064 -0.0544
C -0.2022 -1.1412 -0.3056
N 0.9618 0.0139 1.5977
O -0.0458 0.0731 2.2723
C -0.7561 -3.4018 -0.0102
C 0.8370 -0.1063 0.1077
O 0.0583 -2.2981 0.3880
O 2.1091 0.0968 2.0276
H -2.3853 3.1230 -0.9404
N 2.7901 1.9975 -0.2835
C -0.9542 1.6463 -0.2902
H 3.2625 2.8591 -0.5202
H -2.8648 0.6846 -0.5627
O -1.5186 -0.7240 -0.0703
H -1.6869 0.3336 -1.8392
C -1.8154 0.4774 -0.7563
H -0.2659 -4.4984 1.7627
H -0.8298 -5.4967 0.4181
H -0.0763 -1.2983 -1.3941
H 3.1971 1.6164 0.5657
C 0.5050 1.2627 -0.5009
H 1.8196 -0.4312 -0.2196
H 0.6868 1.1573 -1.5745
H 0.8048 -4.8209 0.3947
C 1.1311 2.9955 1.0619
H -0.7023 -3.5055 -1.0992
C -0.2265 -4.6301 0.6836
H -0.7669 3.7701 -0.7007